# Computed enthalpies of homolysis (gas phase, 298.15 K, ±2 kJ/mol)

## Cc1cccc(NC(=O)CCc2ccccc2)c1

bond	radicals formed	enthalpy of homolysis (kJ/mol)
C-C	[CH3] (methyl radical) + O=C(CCc1ccccc1)Nc1c[c]ccc1	431.8
C-N	Cc1c[c]ccc1 + [NH]C(=O)CCc1ccccc1	465.5
C-N	Cc1cccc([NH])c1 + O=[C]CCc1ccccc1	354.0
C-C	Cc1cccc(N[C]=O)c1 + [CH2]Cc1ccccc1	374.2
C-C	[CH2]C(=O)Nc1cccc(C)c1 + [CH2]c1ccccc1 (benzyl radical)	315.4
C-C	[CH2]CC(=O)Nc1cccc(C)c1 + [c]1ccccc1 (phenyl radical)	436.1
C-H	[CH2]c1cccc(NC(=O)CCc2ccccc2)c1 + [H] (hydrogen atom)	375.3
C-H	Cc1[c]ccc(NC(=O)CCc2ccccc2)c1 + [H] (hydrogen atom)	473.7
C-H	Cc1c[c]cc(NC(=O)CCc2ccccc2)c1 + [H] (hydrogen atom)	470.5
C-H	Cc1cc[c]c(NC(=O)CCc2ccccc2)c1 + [H] (hydrogen atom)	475.6
N-H	Cc1cccc([N]C(=O)CCc2ccccc2)c1 + [H] (hydrogen atom)	407.9
C-H	Cc1cccc(NC(=O)[CH]Cc2ccccc2)c1 + [H] (hydrogen atom)	399.4
C-H	Cc1cccc(NC(=O)C[CH]c2ccccc2)c1 + [H] (hydrogen atom)	368.5
C-H	Cc1cccc(NC(=O)CCc2[c]cccc2)c1 + [H] (hydrogen atom)	470.2
C-H	Cc1cccc(NC(=O)CCc2c[c]ccc2)c1 + [H] (hydrogen atom)	470.8
C-H	Cc1cccc(NC(=O)CCc2cc[c]cc2)c1 + [H] (hydrogen atom)	472.6
C-H	Cc1[c]c(NC(=O)CCc2ccccc2)ccc1 + [H] (hydrogen atom)	474.3

## Cc1cccc(NC(=O)CCl)c1

bond	radicals formed	enthalpy of homolysis (kJ/mol)
C-C	[CH3] (methyl radical) + O=C(CCl)Nc1c[c]ccc1	432.7
C-N	Cc1c[c]ccc1 + [NH]C(=O)CCl	473.6
C-N	Cc1cccc([NH])c1 + O=[C]CCl	357.4
C-C	Cc1cccc(N[C]=O)c1 + [CH2]Cl	356.3
C-Cl	[CH2]C(=O)Nc1cccc(C)c1 + [Cl] (chlorine atom)	334.0
C-H	[CH2]c1cccc(NC(=O)CCl)c1 + [H] (hydrogen atom)	375.8
C-H	Cc1[c]ccc(NC(=O)CCl)c1 + [H] (hydrogen atom)	474.3
C-H	Cc1c[c]cc(NC(=O)CCl)c1 + [H] (hydrogen atom)	471.6
C-H	Cc1cc[c]c(NC(=O)CCl)c1 + [H] (hydrogen atom)	475.2
N-H	Cc1cccc([N]C(=O)CCl)c1 + [H] (hydrogen atom)	410.8
C-H	Cc1cccc(NC(=O)[CH]Cl)c1 + [H] (hydrogen atom)	389.0
C-H	Cc1[c]c(NC(=O)CCl)ccc1 + [H] (hydrogen atom)	474.1

## Cc1cccc(NC(=O)CF)c1

bond	radicals formed	enthalpy of homolysis (kJ/mol)
C-C	[CH3] (methyl radical) + O=C(CF)Nc1c[c]ccc1	432.7
C-N	Cc1c[c]ccc1 + [NH]C(=O)CF	478.8
C-N	Cc1cccc([NH])c1 + O=[C]CF	364.0
C-C	Cc1cccc(N[C]=O)c1 + [CH2]F	371.6
C-F	[CH2]C(=O)Nc1cccc(C)c1 + [F] (fluorine atom)	453.2
C-H	[CH2]c1cccc(NC(=O)CF)c1 + [H] (hydrogen atom)	375.8
C-H	Cc1[c]ccc(NC(=O)CF)c1 + [H] (hydrogen atom)	474.2
C-H	Cc1c[c]cc(NC(=O)CF)c1 + [H] (hydrogen atom)	471.5
C-H	Cc1cc[c]c(NC(=O)CF)c1 + [H] (hydrogen atom)	475.2
N-H	Cc1cccc([N]C(=O)CF)c1 + [H] (hydrogen atom)	417.2
C-H	Cc1cccc(NC(=O)[CH]F)c1 + [H] (hydrogen atom)	398.5
C-H	Cc1[c]c(NC(=O)CF)ccc1 + [H] (hydrogen atom)	474.0

## Cc1cccc(NC(=O)CO)c1

bond	radicals formed	enthalpy of homolysis (kJ/mol)
C-C	[CH3] (methyl radical) + O=C(CO)Nc1c[c]ccc1	432.6
C-N	Cc1c[c]ccc1 + [NH]C(=O)CO	464.1
C-N	Cc1cccc([NH])c1 + O=[C]CO	357.9
C-C	Cc1cccc(N[C]=O)c1 + [CH2]O	357.2
C-O	[CH2]C(=O)Nc1cccc(C)c1 + [OH] (hydroxyl radical)	382.5
C-H	[CH2]c1cccc(NC(=O)CO)c1 + [H] (hydrogen atom)	375.9
C-H	Cc1[c]ccc(NC(=O)CO)c1 + [H] (hydrogen atom)	474.7
C-H	Cc1c[c]cc(NC(=O)CO)c1 + [H] (hydrogen atom)	471.7
C-H	Cc1cc[c]c(NC(=O)CO)c1 + [H] (hydrogen atom)	474.6
N-H	Cc1cccc([N]C(=O)CO)c1 + [H] (hydrogen atom)	400.1
C-H	Cc1cccc(NC(=O)[CH]O)c1 + [H] (hydrogen atom)	352.4
O-H	Cc1cccc(NC(=O)C[O])c1 + [H] (hydrogen atom)	439.8
C-H	Cc1[c]c(NC(=O)CO)ccc1 + [H] (hydrogen atom)	473.4

## Cc1cccc(NC(=O)CS)c1

bond	radicals formed	enthalpy of homolysis (kJ/mol)
C-C	[CH3] (methyl radical) + O=C(CS)Nc1c[c]ccc1	432.3
C-N	Cc1c[c]ccc1 + [NH]C(=O)CS	468.6
C-N	Cc1cccc([NH])c1 + O=[C]CS	355.3
C-C	Cc1cccc(N[C]=O)c1 + [CH2]S	341.5
C-S	[CH2]C(=O)Nc1cccc(C)c1 + [SH] (sulfanyl radical)	298.8
C-H	[CH2]c1cccc(NC(=O)CS)c1 + [H] (hydrogen atom)	375.7
C-H	Cc1[c]ccc(NC(=O)CS)c1 + [H] (hydrogen atom)	473.9
C-H	Cc1c[c]cc(NC(=O)CS)c1 + [H] (hydrogen atom)	471.2
C-H	Cc1cc[c]c(NC(=O)CS)c1 + [H] (hydrogen atom)	475.0
N-H	Cc1cccc([N]C(=O)CS)c1 + [H] (hydrogen atom)	406.3
C-H	Cc1cccc(NC(=O)[CH]S)c1 + [H] (hydrogen atom)	366.7
S-H	Cc1cccc(NC(=O)C[S])c1 + [H] (hydrogen atom)	363.8
C-H	Cc1[c]c(NC(=O)CS)ccc1 + [H] (hydrogen atom)	473.9

## N#CCC(=O)Nc1cccc(-c2ccccc2)c1

bond	radicals formed	enthalpy of homolysis (kJ/mol)
C-C	[C]#N + [CH2]C(=O)Nc1cccc(-c2ccccc2)c1	484.0
C-C	[CH2]C#N + O=[C]Nc1cccc(-c2ccccc2)c1	333.4
C-N	N#CC[C]=O + [NH]c1cccc(-c2ccccc2)c1	366.7
C-N	N#CCC([NH])=O + [c]1cccc(-c2ccccc2)c1	474.6
C-C	N#CCC(=O)Nc1c[c]ccc1 + [c]1ccccc1 (phenyl radical)	494.8
C-H	N#C[CH]C(=O)Nc1cccc(-c2ccccc2)c1 + [H] (hydrogen atom)	381.0
N-H	N#CCC(=O)[N]c1cccc(-c2ccccc2)c1 + [H] (hydrogen atom)	411.4
C-H	N#CCC(=O)Nc1[c]ccc(-c2ccccc2)c1 + [H] (hydrogen atom)	476.3
C-H	N#CCC(=O)Nc1c[c]cc(-c2ccccc2)c1 + [H] (hydrogen atom)	472.3
C-H	N#CCC(=O)Nc1cc[c]c(-c2ccccc2)c1 + [H] (hydrogen atom)	473.8
C-H	N#CCC(=O)Nc1cccc(-c2[c]cccc2)c1 + [H] (hydrogen atom)	470.1
C-H	N#CCC(=O)Nc1cccc(-c2c[c]ccc2)c1 + [H] (hydrogen atom)	471.2
C-H	N#CCC(=O)Nc1cccc(-c2cc[c]cc2)c1 + [H] (hydrogen atom)	472.7
C-H	N#CCC(=O)Nc1[c]c(-c2ccccc2)ccc1 + [H] (hydrogen atom)	472.2